# Conformers (calculated, isolated molecules, atoms numbered as in the SMILES, hydrogens last, from a machine-learned potential, ±0.4 kJ/mol)

## ClC[C@H]1C=C[C@@H]([C@@H]2CO2)C=C1

conformer	shape	relative energy (kJ/mol)
1	Cl1-C2-C3-C4 64°; C5-C6-C7-C8 -91°	0.00
2	Cl1-C2-C3-C4 -64°; C5-C6-C7-C8 -92°	0.90
3	Cl1-C2-C3-C4 -63°; C5-C6-C7-C8 30°	1.39
4	Cl1-C2-C3-C4 172°; C5-C6-C7-C8 138°	1.97
5	Cl1-C2-C3-C4 64°; C5-C6-C7-C8 29°	2.15

## ClC[C@H]1C=C[C@@H](Oc2ccccc2)C=C1

conformer	shape	relative energy (kJ/mol)
1	Cl1-C2-C3-C4 63°; C5-C6-O7-C8 63°; C6-O7-C8-C9 93°	0.00
2	Cl1-C2-C3-C4 171°; C5-C6-O7-C8 -159°; C6-O7-C8-C9 0°	0.38
3	Cl1-C2-C3-C4 171°; C5-C6-O7-C8 -79°; C6-O7-C8-C9 -179°	0.49
4	Cl1-C2-C3-C4 -63°; C5-C6-O7-C8 65°; C6-O7-C8-C9 -180°	4.32

## Clc1ccc([C@H]2C=C[C@@H](c3ccco3)C=C2)cc1

conformer	shape	relative energy (kJ/mol)
1	C4-C5-C6-C7 -62°; C8-C9-C10-C11 -117°	0.00
2	C4-C5-C6-C7 -69°; C8-C9-C10-C11 19°	0.32

## Clc1ccc([C@H]2C=C[C@H](c3ccco3)C=C2)cc1

conformer	shape	relative energy (kJ/mol)
1	C4-C5-C6-C7 118°; C8-C9-C10-C11 -105°	0.00
2	C4-C5-C6-C7 118°; C8-C9-C10-C11 117°	1.12
3	C4-C5-C6-C7 -60°; C8-C9-C10-C11 119°	1.12

## FC(F)(F)[C@H]1C=C[C@@H](C2CC2)C=C1

conformer	shape	relative energy (kJ/mol)
1	F1-C2-C5-C6 177°; C7-C8-C9-C10 -152°	0.00
2	F1-C2-C5-C6 -63°; C7-C8-C9-C10 79°	4.56

## FC(F)(F)[C@H]1C=C[C@H](C2CC2)C=C1

conformer	shape	relative energy (kJ/mol)
1	F1-C2-C5-C6 57°; C7-C8-C9-C10 153°	0.00
2	F1-C2-C5-C6 58°; C7-C8-C9-C10 27°	5.91